Calculated positions (Å), relaxed positions (Å), forces (kcal/mol/Å, ±0.2) and work on the way back, half of force times distance (kcal/mol), distorted molecules. Atoms in the order of the SMILES, hydrogens last

## Nc1ccc(C2=C[C@@H]2OC(F)(F)F)cc1

23
positions, relaxed positions, forces, work
N 1.964 -3.737 0.181 1.980 -3.766 0.185 51.9 -47.3 19.1 1.1
C 1.543 -2.477 0.090 1.518 -2.460 0.096 -56.5 25.1 -12.8 0.9
C 2.411 -1.411 0.213 2.405 -1.385 0.231 22.3 35.2 8.0 0.5
C 1.984 -0.094 0.110 1.954 -0.085 0.094 -43.0 -17.3 -9.1 0.6
C 0.623 0.199 -0.178 0.611 0.180 -0.187 10.5 -22.4 -4.3 0.2
C 0.124 1.520 -0.340 0.150 1.537 -0.336 4.4 38.5 -4.9 0.4
C 0.321 2.826 -0.393 0.372 2.828 -0.367 70.5 17.0 8.1 1.9
C -1.018 2.440 -0.577 -1.012 2.411 -0.562 -26.8 -22.5 14.8 0.4
O -1.889 2.674 0.572 -1.909 2.663 0.555 -20.4 -11.7 -3.4 0.3
C -3.125 2.123 0.460 -3.120 2.125 0.440 33.5 15.4 -23.5 0.3
F -3.773 2.637 -0.610 -3.819 2.626 -0.591 -7.7 2.0 12.8 0.3
F -3.770 2.372 1.569 -3.804 2.361 1.547 -12.6 -1.9 1.5 0.2
F -3.112 0.802 0.224 -3.088 0.795 0.251 1.5 -0.6 9.8 0.2
C -0.241 -0.870 -0.366 -0.271 -0.894 -0.327 -34.0 -54.4 13.1 1.4
C 0.170 -2.237 -0.189 0.175 -2.197 -0.188 22.7 67.3 -4.5 1.4
H 2.839 -3.882 0.707 2.819 -3.887 0.726 -20.9 0.8 -13.6 0.1
H 1.273 -4.426 0.378 1.279 -4.450 0.414 -5.5 -7.3 1.5 0.1
H 3.465 -1.560 0.453 3.449 -1.579 0.443 -6.5 -6.0 -2.6 0.1
H 2.615 0.732 0.245 2.647 0.739 0.204 24.4 17.0 4.4 0.4
H 1.090 3.641 -0.331 1.039 3.665 -0.294 -28.7 -21.2 -2.2 0.4
H -1.572 2.510 -1.487 -1.547 2.494 -1.500 -7.3 1.4 -11.2 0.0
H -1.347 -0.721 -0.518 -1.313 -0.698 -0.536 32.8 2.9 -0.3 0.6
H -0.546 -3.022 -0.289 -0.517 -3.021 -0.300 -4.7 -10.1 -0.8 -0.1

Sum of the work: 11.6 kcal/mol. Energy above the relaxed shape: 11.5 kcal/mol

## O=C(O)C/N=C/C=C\CF

18
positions, relaxed positions, forces, work
O 2.967 3.270 0.455 2.961 3.304 0.404 25.3 3.7 -51.8 1.3
C 2.373 2.293 0.768 2.337 2.375 0.831 14.1 149.5 143.3 10.4
O 2.017 2.345 2.160 1.954 2.287 2.110 119.7 167.2 -60.9 -7.1
C 1.884 1.246 0.056 1.948 1.182 -0.030 -26.7 -159.1 -134.9 10.0
N 0.848 0.298 0.730 0.977 0.350 0.652 44.0 33.8 -22.8 4.6
C 0.000 -0.220 -0.076 0.060 -0.190 -0.053 -28.0 -26.2 11.5 -1.1
C -0.980 -1.167 0.591 -0.935 -1.029 0.604 -54.9 -7.6 -28.7 -1.9
C -2.176 -1.803 0.217 -1.967 -1.669 0.041 424.2 370.7 -369.5 101.7
C -2.534 -1.943 -1.398 -2.411 -1.723 -1.379 8.8 274.8 106.4 31.8
F -1.500 -0.962 -2.261 -1.617 -0.983 -2.234 -72.7 -73.4 48.6 5.7
H 1.613 1.621 2.150 1.447 1.460 2.189 -138.1 -223.6 41.4 30.3
H 2.864 0.671 -0.329 2.865 0.605 -0.180 -42.6 10.3 33.6 2.1
H 1.564 1.442 -1.036 1.616 1.549 -1.002 0.3 15.2 41.9 1.5
H -0.101 -0.046 -1.141 0.003 -0.041 -1.129 7.7 4.8 0.9 0.4
H -0.716 -1.196 1.597 -0.795 -1.125 1.673 4.2 -5.8 42.4 1.2
H -2.653 -2.290 0.631 -2.609 -2.251 0.695 -326.8 -333.7 307.8 -3.8
H -3.508 -1.393 -1.225 -3.431 -1.344 -1.463 19.1 -24.0 -49.4 6.0
H -2.387 -2.862 -1.483 -2.402 -2.757 -1.732 22.3 -176.6 -59.6 -2.0

Sum of the work: 191.1 kcal/mol. Energy above the relaxed shape: 176.8 kcal/mol

## N#C/C=C/Br

7
positions, relaxed positions, forces, work
N -1.673 -0.007 2.010 -1.692 0.007 2.004 41.0 -16.6 -60.7 -0.3
C -1.022 -0.247 1.040 -1.035 -0.184 1.068 -49.4 22.3 73.9 2.1
C -0.260 -0.491 -0.118 -0.234 -0.436 -0.087 80.2 183.0 50.5 6.9
C 0.700 0.489 -0.496 0.701 0.440 -0.461 -47.6 -56.4 23.3 1.8
Br 1.757 0.173 -1.999 1.776 0.164 -1.960 0.7 3.7 0.4 0.0
H -0.414 -1.316 -0.576 -0.415 -1.348 -0.635 -17.4 -121.9 -77.7 4.3
H 0.926 1.396 0.085 0.898 1.357 0.071 -7.5 -14.1 -9.6 0.4

Sum of the work: 15.1 kcal/mol. Energy above the relaxed shape: 14.5 kcal/mol

## C=CCCN(C=O)CSC

23
positions, relaxed positions, forces, work
C 0.117 3.087 0.011 0.072 3.197 -0.022 -1.5 116.7 -98.1 8.1
C 0.864 2.352 0.781 0.754 2.331 0.726 -67.3 -10.6 6.4 3.6
C 0.164 1.441 1.698 0.127 1.368 1.682 5.0 -52.8 19.2 1.7
C 0.265 -0.043 1.224 0.297 -0.089 1.251 7.6 -40.5 24.8 1.4
N -0.438 -0.396 -0.049 -0.379 -0.371 -0.006 103.2 44.3 77.4 5.3
C -1.696 -0.614 0.075 -1.710 -0.630 0.010 -16.1 -14.4 -223.4 7.5
O -2.380 -0.655 0.974 -2.401 -0.629 1.010 -101.0 -3.6 168.4 4.0
C 0.310 -0.426 -1.221 0.369 -0.420 -1.233 98.8 54.5 -5.4 3.1
S 1.589 -1.784 -1.305 1.511 -1.821 -1.359 -63.8 -17.4 -6.9 3.0
C 0.235 -3.164 -1.324 0.310 -3.159 -1.312 53.3 9.5 -15.2 1.9
H 0.532 4.008 -0.910 0.570 3.869 -0.706 -20.1 -74.7 67.4 11.7
H -0.962 3.188 0.080 -1.007 3.261 0.045 4.0 -6.3 6.5 -0.4
H 1.844 2.215 0.587 1.837 2.294 0.637 74.7 -3.8 -4.0 -0.5
H -0.891 1.574 1.820 -0.938 1.577 1.785 -14.0 20.1 -4.6 0.4
H 0.577 1.501 2.715 0.581 1.475 2.669 2.1 -5.4 -5.2 0.2
H 1.299 -0.329 1.060 1.348 -0.346 1.120 5.5 2.9 -1.8 0.1
H -0.085 -0.804 2.028 -0.126 -0.743 2.011 5.6 36.3 -28.0 1.2
H -2.163 -0.737 -1.015 -2.114 -0.843 -0.992 14.3 -1.8 28.6 0.8
H 1.099 0.551 -1.359 0.984 0.472 -1.340 -59.7 -52.8 12.1 5.6
H -0.375 -0.423 -2.010 -0.334 -0.453 -2.065 -15.1 -6.4 -37.6 0.8
H -0.273 -3.113 -0.380 -0.264 -3.131 -0.389 -8.2 -2.6 4.1 0.0
H -0.392 -3.120 -2.216 -0.359 -3.112 -2.170 -0.4 10.5 7.1 0.2
H 0.847 -4.063 -1.429 0.869 -4.091 -1.350 -6.9 -1.6 8.2 0.3

Sum of the work: 59.9 kcal/mol. Energy above the relaxed shape: 65.8 kcal/mol

## CC(=O)N[C@@H]1C(=O)OC[C@@H]1CF

22
positions, relaxed positions, forces, work
C 0.556 1.937 2.728 0.424 1.970 2.661 -171.5 51.1 -30.7 13.2
C -0.388 1.049 1.636 -0.267 1.035 1.702 1039.6 161.5 190.1 68.0
O -1.342 0.964 1.594 -1.476 1.011 1.558 -1128.5 -49.1 -55.1 75.4
N 0.444 0.264 1.133 0.546 0.213 0.981 117.4 -168.6 -154.7 22.0
C -0.097 -0.809 0.243 -0.024 -0.852 0.202 158.0 102.4 -91.4 5.4
C 1.142 -1.659 -0.413 1.099 -1.713 -0.350 -11.1 -18.9 -1.0 0.7
O 2.269 -1.821 -0.070 2.174 -1.888 0.147 0.2 19.2 25.0 2.1
O 0.727 -2.325 -1.547 0.720 -2.239 -1.525 -3.8 44.3 26.9 2.2
C -0.529 -1.784 -1.863 -0.595 -1.751 -1.881 -66.5 13.0 -45.0 2.8
C -0.856 -0.451 -0.970 -0.803 -0.482 -1.058 113.5 -4.0 -101.6 7.5
C -0.263 0.811 -1.742 -0.216 0.732 -1.744 31.8 -103.3 -71.0 4.9
F -0.887 0.928 -3.102 -0.857 0.911 -2.961 22.0 1.6 71.9 5.4
H 1.535 1.941 2.503 1.500 2.000 2.519 73.3 8.5 -12.0 -1.1
H 0.232 1.547 3.668 0.206 1.643 3.675 8.0 -7.1 16.7 -0.4
H -0.085 2.936 2.600 0.007 2.966 2.534 50.6 -32.9 12.9 1.4
H 1.388 0.013 1.314 1.513 0.096 1.244 15.3 23.6 16.8 1.3
H -0.676 -1.361 0.720 -0.662 -1.488 0.826 -108.0 -126.6 106.8 12.9
H -1.275 -2.555 -1.609 -1.324 -2.522 -1.633 1.3 7.7 -2.5 0.1
H -0.638 -1.601 -3.019 -0.597 -1.575 -2.951 11.1 -2.6 53.6 2.0
H -1.840 -0.342 -0.849 -1.853 -0.303 -0.848 -87.1 8.2 12.2 0.7
H -0.333 1.626 -1.150 -0.368 1.629 -1.149 -21.3 71.4 26.1 0.5
H 0.870 0.672 -1.958 0.850 0.607 -1.948 -44.2 0.4 5.9 0.5

Sum of the work: 227.8 kcal/mol. Energy above the relaxed shape: 194.0 kcal/mol

## C[C@@H](C[N+](=O)[O-])OC(=O)CF

19
positions, relaxed positions, forces, work
C -1.208 1.628 0.901 -1.189 1.618 0.885 38.4 1.0 -22.6 0.5
C -0.590 0.798 -0.256 -0.606 0.790 -0.235 9.8 -2.6 53.5 0.5
C 0.795 1.217 -0.735 0.779 1.241 -0.692 -14.3 54.4 48.2 1.8
N 1.756 1.079 0.442 1.764 1.059 0.409 -5.2 -21.9 -45.1 0.9
O 2.316 -0.010 0.491 2.325 -0.024 0.478 3.6 4.5 13.5 -0.1
O 1.910 2.024 1.177 1.917 1.986 1.190 2.0 6.4 13.4 0.0
O -0.527 -0.558 0.275 -0.544 -0.561 0.246 -2.9 -3.7 -26.3 0.4
C -0.358 -1.525 -0.672 -0.356 -1.515 -0.685 11.1 34.3 -41.1 0.4
O -0.302 -1.319 -1.887 -0.347 -1.328 -1.868 -7.8 -11.6 62.7 0.8
C -0.114 -2.818 0.030 -0.139 -2.838 0.008 -64.0 -22.3 0.6 1.0
F -0.082 -3.821 -0.886 -0.077 -3.848 -0.908 9.2 -9.7 -8.7 0.2
H -2.178 1.257 1.122 -2.184 1.251 1.129 -17.0 -7.2 4.1 0.1
H -0.565 1.582 1.781 -0.566 1.563 1.775 -3.9 -0.5 -1.3 0.0
H -1.267 2.665 0.577 -1.263 2.660 0.580 -2.4 1.4 1.8 0.0
H -1.236 0.816 -1.074 -1.243 0.818 -1.119 -22.5 -2.0 -33.1 0.8
H 0.777 2.325 -0.909 0.765 2.299 -0.935 0.9 -25.9 -6.5 0.4
H 1.130 0.624 -1.538 1.124 0.638 -1.524 11.8 -12.1 -17.3 -0.2
H 0.790 -2.765 0.566 0.800 -2.784 0.560 25.9 1.3 16.4 0.1
H -0.989 -3.075 0.712 -0.955 -3.025 0.705 27.5 16.3 -12.2 0.9

Sum of the work: 8.7 kcal/mol. Energy above the relaxed shape: 8.6 kcal/mol